**Computed geometry and vibrations (gas phase, Å, at the energy minimum)**

CCSSCC, C4H10S2:

Frequencies (harmonic, cm-1): 52, 80, 111, 171, 207, 262, 288, 353, 372, 522, 661, 665, 767, 769, 988, 989, 1049, 1053, 1081, 1084, 1275, 1276, 1290, 1302, 1413, 1413, 1467, 1469, 1497, 1497, 1511, 1511, 3040, 3040, 3047, 3048, 3098, 3098, 3116, 3117, 3133, 3133
Zero-point energy: 84.8 kcal/mol
Entropy at 298.15 K (vibrations below 60 cm^-1 counted as 60): 381.5 J/(mol K)
Rotational constants (GHz): 4.278, 1.275, 1.198

16
C4H10S2
C -0.99 1.19 2.36
C -0.90 1.42 0.87
S 0.78 1.21 0.20
S 1.14 -0.77 0.48
C 0.45 -1.52 -1.02
C 1.20 -1.14 -2.28
H -0.68 0.17 2.60
H -2.01 1.33 2.70
H -0.34 1.88 2.90
H -1.15 2.45 0.60
H -1.57 0.76 0.31
H 0.51 -2.59 -0.83
H -0.61 -1.25 -1.09
H 0.76 -1.62 -3.15
H 1.18 -0.06 -2.44
H 2.25 -1.45 -2.21

CCSSCC(=O)O, C4H8O2S2:

Frequencies (harmonic, cm-1): 26, 42, 73, 120, 169, 196, 238, 284, 365, 417, 519, 552, 610, 660, 682, 775, 801, 883, 914, 989, 1059, 1082, 1123, 1233, 1245, 1275, 1304, 1383, 1413, 1454, 1480, 1498, 1510, 1810, 3042, 3055, 3088, 3118, 3121, 3140, 3167, 3772
Zero-point energy: 76.7 kcal/mol
Entropy at 298.15 K (vibrations below 60 cm^-1 counted as 60): 419.1 J/(mol K)
Rotational constants (GHz): 1.995, 0.990, 0.839

16
C4H8O2S2
C -1.46 1.61 1.07
C -1.55 0.11 0.92
S -0.28 -0.80 1.85
S 1.48 -0.15 1.09
C 1.79 -1.27 -0.32
C 1.06 -0.80 -1.54
O -0.06 -1.13 -1.85
O 1.78 0.09 -2.25
H -1.54 1.90 2.12
H -0.51 1.98 0.69
H -2.26 2.09 0.52
H -2.48 -0.28 1.34
H -1.50 -0.20 -0.12
H 2.86 -1.25 -0.48
H 1.46 -2.27 -0.05
H 1.23 0.37 -2.98

CCSSCC(=O)OC, C5H10O2S2:

Frequencies (harmonic, cm-1): 21, 37, 65, 107, 137, 157, 192, 196, 254, 282, 306, 366, 419, 520, 601, 660, 708, 777, 804, 852, 929, 990, 1054, 1060, 1082, 1154, 1186, 1218, 1241, 1275, 1306, 1324, 1412, 1447, 1480, 1480, 1496, 1497, 1507, 1510, 1789, 3040, 3053, 3066, 3086, 3115, 3119, 3138, 3149, 3164, 3184
Zero-point energy: 94.4 kcal/mol
Entropy at 298.15 K (vibrations below 60 cm^-1 counted as 60): 450.3 J/(mol K)
Rotational constants (GHz): 1.734, 0.750, 0.638

19
C5H10O2S2
C 1.45 -1.88 -1.32
C 1.83 -1.39 0.06
S 2.68 0.22 0.06
S 1.36 1.49 -0.80
C 0.32 2.05 0.60
C -0.81 1.08 0.83
O -0.75 0.13 1.57
O -1.87 1.39 0.09
C -2.96 0.46 0.20
H 0.76 -1.19 -1.79
H 0.96 -2.85 -1.25
H 2.32 -1.98 -1.95
H 2.57 -2.05 0.53
H 0.97 -1.33 0.73
H -0.07 3.02 0.31
H 0.94 2.12 1.48
H -3.31 0.40 1.23
H -2.64 -0.53 -0.13
H -3.74 0.84 -0.45

CCSSCC(F)F, C4H8F2S2:

Frequencies (harmonic, cm-1): 43, 53, 70, 112, 144, 212, 258, 294, 361, 389, 462, 523, 565, 663, 767, 776, 850, 990, 1036, 1053, 1083, 1093, 1152, 1224, 1266, 1276, 1299, 1396, 1414, 1423, 1453, 1468, 1498, 1510, 3043, 3048, 3069, 3098, 3113, 3119, 3135, 3137
Zero-point energy: 75.7 kcal/mol
Entropy at 298.15 K (vibrations below 60 cm^-1 counted as 60): 422.2 J/(mol K)
Rotational constants (GHz): 3.039, 0.649, 0.622

16
C4H8F2S2
C -2.35 -0.26 -1.59
C -0.97 -0.86 -1.42
S -0.58 -1.32 0.30
S -0.53 0.47 1.25
C 1.18 1.00 0.98
C 2.17 0.19 1.77
F 2.04 0.46 3.09
F 3.43 0.54 1.41
H -2.52 -0.01 -2.63
H -3.11 -0.96 -1.27
H -2.44 0.65 -1.00
H -0.87 -1.80 -1.96
H -0.19 -0.19 -1.78
H 1.25 2.04 1.29
H 1.42 0.93 -0.08
H 2.06 -0.89 1.63